# Calculated electron affinities of radicals (gas phase, 298.15 K, from a machine-learned potential, ±3 kJ/mol)

| radical | anion | electron affinity (kJ/mol) |
| --- | --- | --- |
| [CH2]C(=O)Oc1ccc2cc(SC)oc2c1 | [CH2-]C(=O)Oc1ccc2cc(SC)oc2c1 | 221.2 |